**Conformers, calculated (gas phase, atoms numbered as in the SMILES, hydrogens last, machine-learned potential, ±0.004 eV)**

C[C@H](C/N=C/c1ccccc1)NNC[P@](C)Oc1snnc1Cl

| conformer | shape | relative energy (eV) |
| --- | --- | --- |
| 1 | C1-C2-C3-N4 -180°; C2-C3-N4-C5 -128°; N4-C5-C6-C7 -179°; C1-C2-N12-N13 -159°; C2-N12-N13-C14 -175°; hydrogen bond N13-H···N4 2.06 Å | 0.000 |
| 2 | C1-C2-C3-N4 180°; C2-C3-N4-C5 133°; N4-C5-C6-C7 0°; C1-C2-N12-N13 66°; C2-N12-N13-C14 166° | 0.125 |
| 3 | C1-C2-C3-N4 -67°; C2-C3-N4-C5 -113°; N4-C5-C6-C7 -177°; C1-C2-N12-N13 -59°; C2-N12-N13-C14 172° | 0.173 |
| 4 | C1-C2-C3-N4 69°; C2-C3-N4-C5 -126°; N4-C5-C6-C7 -179°; C1-C2-N12-N13 -166°; C2-N12-N13-C14 87° | 0.187 |
| 5 | C1-C2-C3-N4 -63°; C2-C3-N4-C5 126°; N4-C5-C6-C7 -3°; C1-C2-N12-N13 -56°; C2-N12-N13-C14 -154° | 0.227 |

C[C@H](C/N=C\c1ccccc1)NNC[P@@](C)Oc1snnc1Cl

| conformer | shape | relative energy (eV) |
| --- | --- | --- |
| 1 | C1-C2-C3-N4 -50°; C2-C3-N4-C5 -126°; N4-C5-C6-C7 -48°; C1-C2-N12-N13 -162°; C2-N12-N13-C14 -150° | 0.000 |
| 2 | C1-C2-C3-N4 -174°; C2-C3-N4-C5 -111°; N4-C5-C6-C7 -138°; C1-C2-N12-N13 -161°; C2-N12-N13-C14 158°; hydrogen bond N13-H···N4 2.27 Å | 0.087 |
| 3 | C1-C2-C3-N4 66°; C2-C3-N4-C5 142°; N4-C5-C6-C7 -141°; C1-C2-N12-N13 68°; C2-N12-N13-C14 -159° | 0.106 |
| 4 | C1-C2-C3-N4 178°; C2-C3-N4-C5 153°; N4-C5-C6-C7 38°; C1-C2-N12-N13 -152°; C2-N12-N13-C14 -154°; hydrogen bond N13-H···N4 2.20 Å | 0.161 |

C[C@H](C/N=N/c1ccc2ccccc2n1)c1ccc(N(C)C)cc1

| conformer | shape | relative energy (eV) |
| --- | --- | --- |
| 1 | C1-C2-C3-N4 65°; C2-C3-N4-N5 -121°; N4-N5-C6-C7 -11°; C1-C2-C16-C17 59°; C18-C19-N20-C21 -163° | 0.000 |
| 2 | C1-C2-C3-N4 62°; C2-C3-N4-N5 -123°; N4-N5-C6-C7 -22°; C1-C2-C16-C17 -131°; C18-C19-N20-C21 -163° | 0.002 |
| 3 | C1-C2-C3-N4 -179°; C2-C3-N4-N5 -97°; N4-N5-C6-C7 -23°; C1-C2-C16-C17 53°; C18-C19-N20-C21 -163° | 0.009 |
| 4 | C1-C2-C3-N4 179°; C2-C3-N4-N5 -102°; N4-N5-C6-C7 -19°; C1-C2-C16-C17 -121°; C18-C19-N20-C21 18° | 0.010 |
| 5 | C1-C2-C3-N4 -176°; C2-C3-N4-N5 -96°; N4-N5-C6-C7 -26°; C1-C2-C16-C17 -118°; C18-C19-N20-C21 163° | 0.011 |

C[C@H](C/N=N\c1ccc2ccccc2n1)c1ccc(N(C)C)cc1

| conformer | shape | relative energy (eV) |
| --- | --- | --- |
| 1 | C1-C2-C3-N4 -54°; C2-C3-N4-N5 -101°; N4-N5-C6-C7 127°; C1-C2-C16-C17 21°; C18-C19-N20-C21 -163° | 0.000 |
| 2 | C1-C2-C3-N4 59°; C2-C3-N4-N5 -128°; N4-N5-C6-C7 -112°; C1-C2-C16-C17 55°; C18-C19-N20-C21 -19° | 0.077 |
| 3 | C1-C2-C3-N4 64°; C2-C3-N4-N5 -139°; N4-N5-C6-C7 121°; C1-C2-C16-C17 -116°; C18-C19-N20-C21 162° | 0.079 |

C[C@H](CNC(=O)C1NCCCCN1)[C@]1(C(F)(F)F)NCOC[C@@H]1N

| conformer | shape | relative energy (eV) |
| --- | --- | --- |
| 1 | C1-C2-C3-N4 66°; C2-C3-N4-C5 81°; C3-N4-C5-O6 0°; N4-C5-C7-N8 -24°; C1-C2-C14-C15 67°; C2 on C14 equatorial; C15 on C14 axial; N24 on C23 axial; hydrogen bond N13-H···O6 2.17 Å; hydrogen bond N24-H···O6 2.07 Å | 0.000 |
| 2 | C1-C2-C3-N4 -68°; C2-C3-N4-C5 -180°; C3-N4-C5-O6 -1°; N4-C5-C7-N8 152°; C1-C2-C14-C15 -93°; C2 on C14 equatorial; C15 on C14 axial; N24 on C23 axial; hydrogen bond N4-H···N24 1.97 Å; hydrogen bond N8-H···O6 2.15 Å | 0.071 |
| 3 | C1-C2-C3-N4 78°; C2-C3-N4-C5 176°; C3-N4-C5-O6 -3°; N4-C5-C7-N8 -28°; C1-C2-C14-C15 -75°; C2 on C14 equatorial; C15 on C14 axial; N24 on C23 axial; hydrogen bond N13-H···O6 2.13 Å | 0.211 |
| 4 | C1-C2-C3-N4 151°; C2-C3-N4-C5 -68°; C3-N4-C5-O6 -3°; N4-C5-C7-N8 152°; C1-C2-C14-C15 164°; hydrogen bond N8-H···O6 2.17 Å | 0.245 |
| 5 | C1-C2-C3-N4 68°; C2-C3-N4-C5 -104°; C3-N4-C5-O6 3°; N4-C5-C7-N8 173°; C1-C2-C14-C15 63°; C2 on C14 equatorial; C15 on C14 axial; N24 on C23 axial | 0.360 |

C[C@H](CNC(=O)C1NCCCCN1)[C@@]1(C(F)(F)F)NCOC[C@@H]1N

| conformer | shape | relative energy (eV) |
| --- | --- | --- |
| 1 | C1-C2-C3-N4 -53°; C2-C3-N4-C5 108°; C3-N4-C5-O6 1°; N4-C5-C7-N8 164°; C1-C2-C14-C15 -49°; C2 on C14 equatorial; C15 on C14 axial; N24 on C23 equatorial; hydrogen bond N8-H···O6 2.11 Å | 0.000 |
| 2 | C1-C2-C3-N4 -62°; C2-C3-N4-C5 -147°; C3-N4-C5-O6 2°; N4-C5-C7-N8 -135°; C1-C2-C14-C15 178°; hydrogen bond N4-H···N13 2.09 Å; hydrogen bond N8-H···O6 2.22 Å | 0.046 |
| 3 | C1-C2-C3-N4 138°; C2-C3-N4-C5 124°; C3-N4-C5-O6 -5°; N4-C5-C7-N8 10°; C1-C2-C14-C15 -64°; C2 on C14 equatorial; C15 on C14 axial; N24 on C23 equatorial; hydrogen bond N4-H···N8 2.11 Å | 0.141 |
| 4 | C1-C2-C3-N4 152°; C2-C3-N4-C5 -67°; C3-N4-C5-O6 -18°; N4-C5-C7-N8 -17°; C1-C2-C14-C15 37°; hydrogen bond N4-H···N8 2.10 Å; hydrogen bond N13-H···O6 2.17 Å | 0.145 |
| 5 | C1-C2-C3-N4 62°; C2-C3-N4-C5 79°; C3-N4-C5-O6 2°; N4-C5-C7-N8 -16°; C1-C2-C14-C15 47°; hydrogen bond N4-H···N8 2.15 Å; hydrogen bond N13-H···O6 2.21 Å | 0.230 |